**Computed bond dissociation enthalpies of NC(=O)c1cc(O)[nH]n1 (gas phase, 298.15 K, machine-learned potential, ±0.02 eV)**

bond,radicals formed,bond dissociation enthalpy (eV)
O-H,NC(=O)c1cc([O])[nH]n1 + [H],3.403
N-H,NC(=O)C1=N[N]C(O)=C1 + [H],4.148
C-N,[NH2] + O=[C]c1cc(O)[nH]n1,4.441
C-C,N[C]=O + Oc1c[c]n[nH]1,4.698
N-H,[NH]C(=O)c1cc(O)[nH]n1 + [H],4.994
C-O,NC(=O)c1c[c][nH]n1 + [OH],5.058
C-H,NC(=O)c1[c]c(O)[nH]n1 + [H],5.325